A molecule relaxed and distorted: calculated positions (Å); atoms in the order of the SMILES, hydrogens last

# C[S@](=O)COC(=O)OCCF

0.582 eV higher:
atom	x (Å)	y (Å)	z (Å)
C1	-0.607	2.595	2.013
S2	-1.614	2.429	0.537
O3	-2.244	1.092	0.611
C4	-0.268	2.239	-0.744
O5	0.511	1.087	-0.293
C6	0.123	-0.027	-0.949
O7	-0.560	-0.064	-1.931
O8	0.680	-1.059	-0.330
C9	0.359	-2.324	-0.926
C10	1.061	-3.384	-0.134
F11	2.426	-3.316	-0.348
H12	-0.035	3.519	1.963
H13	0.044	1.727	2.087
H14	-1.297	2.626	2.851
H15	-0.639	2.175	-1.623
H16	0.443	3.107	-0.528
H17	0.685	-2.333	-1.964
H18	-0.719	-2.476	-0.890
H19	0.716	-4.366	-0.456
H20	0.882	-3.260	0.932

Relaxed:
atom	x (Å)	y (Å)	z (Å)
C1	-0.607	2.595	2.013
S2	-1.614	2.429	0.537
O3	-2.244	1.092	0.611
C4	-0.217	2.248	-0.624
O5	0.511	1.087	-0.293
C6	0.123	-0.027	-0.949
O7	-0.560	-0.064	-1.931
O8	0.680	-1.059	-0.330
C9	0.359	-2.324	-0.926
C10	1.061	-3.384	-0.134
F11	2.426	-3.316	-0.348
H12	-0.035	3.519	1.963
H13	0.044	1.727	2.087
H14	-1.297	2.626	2.851
H15	-0.639	2.175	-1.623
H16	0.443	3.107	-0.528
H17	0.685	-2.333	-1.964
H18	-0.719	-2.476	-0.890
H19	0.716	-4.366	-0.456
H20	0.882	-3.260	0.932